Enthalpies of isomers of C10H13NO2Si, computed (gas phase, 298.15 K, machine-learned potential, ±0.2 kcal/mol):

isomer: relative enthalpy (kcal/mol)
Nc1ccc(/C(O)=C/C(=O)C[SiH3])cc1: 0.0
Nc1ccc(/C(O)=C\C(=O)C[SiH3])cc1: 14.0